**Computed conformers (gas phase, atoms numbered as in the SMILES, hydrogens last, machine-learned potential, ±0.4 kJ/mol)**

CN(C)[C@@]1(CCO)C[C@@H]2C[C@@H](CNc3nnsn3)C[C@@H]21:

| conformer | shape | ΔE (kJ/mol) |
| --- | --- | --- |
| 1 | C1-N2-C4-C5 63°; N2-C4-C5-C6 62°; C4-C5-C6-O7 -67°; C5-C6-O7-H31 48°; C10-C11-C12-N13 179°; hydrogen bond O7-H···N2 1.98 Å | 0.00 |
| 2 | C1-N2-C4-C5 -172°; N2-C4-C5-C6 61°; C4-C5-C6-O7 -68°; C5-C6-O7-H31 49°; C10-C11-C12-N13 -179°; hydrogen bond O7-H···N2 1.97 Å | 2.93 |
| 3 | C1-N2-C4-C5 62°; N2-C4-C5-C6 44°; C4-C5-C6-O7 42°; C5-C6-O7-H31 -68°; C10-C11-C12-N13 -179°; hydrogen bond O7-H···N2 2.29 Å | 6.85 |
| 4 | C1-N2-C4-C5 -175°; N2-C4-C5-C6 43°; C4-C5-C6-O7 43°; C5-C6-O7-H31 -68°; C10-C11-C12-N13 179° | 10.72 |
| 5 | C1-N2-C4-C5 -58°; N2-C4-C5-C6 -53°; C4-C5-C6-O7 -165°; C5-C6-O7-H31 -175°; C10-C11-C12-N13 -177° | 15.66 |

CN(C)[C@@]1(CCO)C[C@@H]2C[C@@H](CNc3nnsn3)C[C@H]21:

| conformer | shape | ΔE (kJ/mol) |
| --- | --- | --- |
| 1 | C1-N2-C4-C5 67°; N2-C4-C5-C6 -75°; C4-C5-C6-O7 -160°; C5-C6-O7-H31 -175°; C10-C11-C12-N13 -66° | 0.00 |
| 2 | C1-N2-C4-C5 68°; N2-C4-C5-C6 62°; C4-C5-C6-O7 -68°; C5-C6-O7-H31 46°; C10-C11-C12-N13 179°; hydrogen bond O7-H···N2 1.96 Å | 0.15 |
| 3 | C1-N2-C4-C5 68°; N2-C4-C5-C6 -75°; C4-C5-C6-O7 -169°; C5-C6-O7-H31 56°; C10-C11-C12-N13 56° | 1.07 |
| 4 | C1-N2-C4-C5 -75°; N2-C4-C5-C6 68°; C4-C5-C6-O7 162°; C5-C6-O7-H31 177°; C10-C11-C12-N13 -66° | 1.99 |
| 5 | C1-N2-C4-C5 -65°; N2-C4-C5-C6 -85°; C4-C5-C6-O7 -174°; C5-C6-O7-H31 59°; C10-C11-C12-N13 57° | 4.74 |

CN(C)[C@@]1(CCO)C[C@@H]2C[C@H](CNc3nnsn3)C[C@H]21:

| conformer | shape | ΔE (kJ/mol) |
| --- | --- | --- |
| 1 | C1-N2-C4-C5 -64°; N2-C4-C5-C6 -91°; C4-C5-C6-O7 -71°; C5-C6-O7-H31 -53°; C10-C11-C12-N13 -71°; hydrogen bond O7-H···N18 2.20 Å; hydrogen bond N13-H···O7 2.23 Å | 0.00 |
| 2 | C1-N2-C4-C5 -166°; N2-C4-C5-C6 61°; C4-C5-C6-O7 -68°; C5-C6-O7-H31 48°; C10-C11-C12-N13 173°; hydrogen bond O7-H···N2 1.97 Å | 9.15 |
| 3 | C1-N2-C4-C5 -65°; N2-C4-C5-C6 -65°; C4-C5-C6-O7 67°; C5-C6-O7-H31 -45°; C10-C11-C12-N13 -68°; hydrogen bond O7-H···N2 1.97 Å | 10.28 |
| 4 | C1-N2-C4-C5 -60°; N2-C4-C5-C6 -164°; C4-C5-C6-O7 76°; C5-C6-O7-H31 173°; C10-C11-C12-N13 58° | 12.81 |
| 5 | C1-N2-C4-C5 58°; N2-C4-C5-C6 170°; C4-C5-C6-O7 173°; C5-C6-O7-H31 60°; C10-C11-C12-N13 60° | 13.66 |

Br[C@@H](CCCc1ccccc1)c1ccncc1:

| conformer | shape | ΔE (kJ/mol) |
| --- | --- | --- |
| 1 | Br1-C2-C3-C4 -178°; C2-C3-C4-C5 84°; C3-C4-C5-C6 -65°; C4-C5-C6-C7 106°; Br1-C2-C12-C13 -71° | 0.00 |
| 2 | Br1-C2-C3-C4 -59°; C2-C3-C4-C5 -55°; C3-C4-C5-C6 -54°; C4-C5-C6-C7 115°; Br1-C2-C12-C13 128° | 0.45 |
| 3 | Br1-C2-C3-C4 -180°; C2-C3-C4-C5 59°; C3-C4-C5-C6 55°; C4-C5-C6-C7 -113°; Br1-C2-C12-C13 -68° | 2.13 |
| 4 | Br1-C2-C3-C4 -176°; C2-C3-C4-C5 178°; C3-C4-C5-C6 -63°; C4-C5-C6-C7 -76°; Br1-C2-C12-C13 115° | 2.23 |
| 5 | Br1-C2-C3-C4 -67°; C2-C3-C4-C5 179°; C3-C4-C5-C6 60°; C4-C5-C6-C7 -106°; Br1-C2-C12-C13 -76° | 3.22 |

C#C[C@@]1(NO)C[C@@H]2CN(C(=O)OC)CCC[C@@]2(C=O)C[C@@H]1O:

| conformer | shape | ΔE (kJ/mol) |
| --- | --- | --- |
| 1 | C2-C3-N4-O5 -48°; C3-N4-O5-H25 -125°; C8-N9-C10-O11 -9°; N9-C10-O12-C13 177°; C16-C17-C18-O19 -107°; C2 on C3 axial; N4 on C3 equatorial; C8 on C7 equatorial; C16 on C17 equatorial; C18 on C17 axial; O22 on C21 axial | 0.00 |
| 2 | C2-C3-N4-O5 -47°; C3-N4-O5-H25 -124°; C8-N9-C10-O11 169°; N9-C10-O12-C13 -178°; C16-C17-C18-O19 -108°; C2 on C3 axial; N4 on C3 equatorial; C8 on C7 equatorial; C16 on C17 equatorial; C18 on C17 axial; O22 on C21 axial | 0.23 |
| 3 | C2-C3-N4-O5 -48°; C3-N4-O5-H25 -126°; C8-N9-C10-O11 -8°; N9-C10-O12-C13 178°; C16-C17-C18-O19 39°; C2 on C3 axial; N4 on C3 equatorial; C8 on C7 equatorial; C16 on C17 equatorial; C18 on C17 axial; O22 on C21 axial | 9.20 |
| 4 | C2-C3-N4-O5 -50°; C3-N4-O5-H25 52°; C8-N9-C10-O11 1°; N9-C10-O12-C13 177°; C16-C17-C18-O19 36°; C2 on C3 axial; N4 on C3 equatorial; C8 on C7 equatorial; C16 on C17 equatorial; C18 on C17 axial; O22 on C21 axial | 9.64 |
| 5 | C2-C3-N4-O5 73°; C3-N4-O5-H25 -116°; C8-N9-C10-O11 2°; N9-C10-O12-C13 -179°; C16-C17-C18-O19 136°; C2 on C3 axial; N4 on C3 equatorial; C8 on C7 equatorial; C16 on C17 equatorial; C18 on C17 axial; O22 on C21 axial; hydrogen bond O22-H···O19 1.80 Å | 14.40 |

C#C[C@@]1(NO)C[C@@H]2CN(C(=O)OC)CCC[C@@]2(C=O)C[C@H]1O:

| conformer | shape | ΔE (kJ/mol) |
| --- | --- | --- |
| 1 | C2-C3-N4-O5 -173°; C3-N4-O5-H25 -122°; C8-N9-C10-O11 176°; N9-C10-O12-C13 -179°; C16-C17-C18-O19 -117°; C2 on C3 axial; N4 on C3 equatorial; C8 on C7 equatorial; C16 on C17 equatorial; C18 on C17 axial; O22 on C21 equatorial | 0.00 |
| 2 | C2-C3-N4-O5 167°; C3-N4-O5-H25 126°; C8-N9-C10-O11 175°; N9-C10-O12-C13 -180°; C16-C17-C18-O19 -116°; C2 on C3 axial; N4 on C3 equatorial; C8 on C7 equatorial; C16 on C17 equatorial; C18 on C17 axial; O22 on C21 equatorial | 1.14 |
| 3 | C2-C3-N4-O5 53°; C3-N4-O5-H25 120°; C8-N9-C10-O11 1°; N9-C10-O12-C13 -180°; C16-C17-C18-O19 -117°; C2 on C3 axial; N4 on C3 equatorial; C8 on C7 equatorial; C16 on C17 equatorial; C18 on C17 axial; O22 on C21 equatorial | 1.16 |
| 4 | C2-C3-N4-O5 -173°; C3-N4-O5-H25 -125°; C8-N9-C10-O11 0°; N9-C10-O12-C13 178°; C16-C17-C18-O19 44°; C2 on C3 axial; N4 on C3 equatorial; C8 on C7 equatorial; C16 on C17 equatorial; C18 on C17 axial; O22 on C21 equatorial | 10.26 |
| 5 | C2-C3-N4-O5 63°; C3-N4-O5-H25 -111°; C8-N9-C10-O11 2°; N9-C10-O12-C13 -180°; C16-C17-C18-O19 -152°; C2 on C3 axial; N4 on C3 equatorial; C8 on C7 equatorial; C16 on C17 equatorial; C18 on C17 axial; O22 on C21 equatorial | 10.43 |